# Reaction energies, calculated (isolated molecules, 298.15 K, from a machine-learned potential, ±3 kJ/mol)

| reaction | type | heat of reaction (kJ/mol) | ΔG (kJ/mol) |
| --- | --- | --- | --- |
| CSC(=O)C1CO1 + hydrogen peroxide (OO) ⇌ CS(=O)C(=O)C1CO1 + water (O) | oxidation of the sulfur atom with hydrogen peroxide | -159 | -154 |
| CSC(=O)C1CO1 + chlorine (ClCl) ⇌ O=C(SCCl)C1CO1 + hydrogen chloride (Cl) | chlorination of a saturated carbon | -97 | -95 |
| CSC(=O)C1CO1 + water (O) ⇌ CSC(=O)C(O)CO | opening of the epoxide with water | -101 | -57 |
| CSC(=O)C1CO1 + chlorine (ClCl) ⇌ CSC(=O)C1OC1Cl + hydrogen chloride (Cl) | chlorination of a saturated carbon | -118 | -118 |
| NC(=O)C(=O)C1CO1 + methylamine (CN) ⇌ CN=C(C(N)=O)C1CO1 + water (O) | imine formation with methylamine | -19 | -14 |
| NC(=O)C(=O)C1CO1 + hydrogen cyanide (C#N) ⇌ N#CC(O)(C(N)=O)C1CO1 | addition of hydrogen cyanide to the carbonyl group | -65 | -14 |
| NC(=O)C(=O)C1CO1 + chlorine (ClCl) ⇌ NC(=O)C(=O)C1OC1Cl + hydrogen chloride (Cl) | chlorination of a saturated carbon | -123 | -121 |
| NC(=O)C(=O)C1CO1 + water (O) ⇌ NC(=O)C(=O)C(O)CO | opening of the epoxide with water | -110 | -64 |
| O=C(B(O)O)C1CO1 + hydrogen ([H][H]) ⇌ OB(O)C(O)C1CO1 | hydrogenation of the C=O bond | -97 | -59 |
| O=C(B(O)O)C1CO1 + hydrogen cyanide (C#N) ⇌ N#CC(O)(B(O)O)C1CO1 | addition of hydrogen cyanide to the carbonyl group | -74 | -26 |
| O=C(B(O)O)C1CO1 + methane (C) ⇌ methyloxirane (CC1CO1) + O=CB(O)O | exchange of groups with methane | 28 | 21 |
| O=C(B(O)O)C1CO1 + water (O) ⇌ O=C(B(O)O)C(O)CO | opening of the epoxide with water | -115 | -68 |
| O=C(C(F)F)C1CO1 + hydrogen ([H][H]) ⇌ OC(C(F)F)C1CO1 | hydrogenation of the C=O bond | -103 | -65 |
| O=C(C(F)F)C1CO1 + methylamine (CN) ⇌ CN=C(C(F)F)C1CO1 + water (O) | imine formation with methylamine | -22 | -19 |
| O=C(C(F)F)C1CO1 + methane (C) ⇌ methyloxirane (CC1CO1) + O=CC(F)F | exchange of groups with methane | 24 | 13 |
| O=C(C(F)F)C1CO1 + hydroxylamine (NO) ⇌ ON=C(C(F)F)C1CO1 + water (O) | oxime formation | -56 | -49 |
| O=C(C1CCC1)C1CO1 + chlorine (ClCl) ⇌ O=C(C1CO1)C1(Cl)CCC1 + hydrogen chloride (Cl) | chlorination of a saturated carbon | -124 | -121 |
| O=C(C1CCC1)C1CO1 + water (O) ⇌ OC(O)(C1CCC1)C1CO1 | hydration of the carbonyl group | -32 | 18 |
| O=C(C1CCC1)C1CO1 + methylamine (CN) ⇌ CN=C(C1CCC1)C1CO1 + water (O) | imine formation with methylamine | 0 | 6 |
| O=C(C1CCC1)C1CO1 + hydrogen ([H][H]) ⇌ CCCCC(=O)C1CO1 | opening of the four-membered ring with hydrogen | -143 | -114 |
| O=C(C1CO1)C(F)(F)F + methane (C) ⇌ acetyloxirane (CC(=O)C1CO1) + fluoroform (FC(F)F) | exchange of groups with methane | -23 | -29 |
| O=C(C1CO1)C(F)(F)F + methane (C) ⇌ CC(F)(F)F + formyloxirane (O=CC1CO1) | exchange of groups with methane | -26 | -31 |
| O=C(C1CO1)C(F)(F)F + chlorine (ClCl) ⇌ O=C(C1OC1Cl)C(F)(F)F + hydrogen chloride (Cl) | chlorination of a saturated carbon | -121 | -118 |
| O=C(C1CO1)C(F)(F)F + hydrogen cyanide (C#N) ⇌ N#CC(O)(C1CO1)C(F)(F)F | addition of hydrogen cyanide to the carbonyl group | -67 | -17 |
| O=C(C1CO1)C1CO1 + chlorine (ClCl) ⇌ O=C(C1CO1)C1OC1Cl + hydrogen chloride (Cl) | chlorination of a saturated carbon | -125 | -123 |
| O=C(C1CO1)C1CO1 + hydrogen ([H][H]) ⇌ OC(C1CO1)C1CO1 | hydrogenation of the C=O bond | -81 | -42 |
| O=C(C1CO1)C1CO1 + hydroxylamine (NO) ⇌ ON=C(C1CO1)C1CO1 + water (O) | oxime formation | -50 | -44 |
| O=C(C1CO1)C1CO1 + methanol (CO) ⇌ COC(O)(C1CO1)C1CO1 | addition of methanol to the carbonyl group | -56 | 1 |
| O=C(C1CO1)[N+](=O)[O-] + water (O) ⇌ O=C(C(O)CO)[N+](=O)[O-] | opening of the epoxide with water | -104 | -57 |
| O=C(C1CO1)[N+](=O)[O-] + chlorine (ClCl) ⇌ O=C(C1OC1Cl)[N+](=O)[O-] + hydrogen chloride (Cl) | chlorination of a saturated carbon | -118 | -115 |
| O=C(C1CO1)[N+](=O)[O-] + water (O) ⇌ carboxyoxirane (O=C(O)C1CO1) + O=[NH+][O-] | hydrolysis of the C(=O)-N bond | -49 | -49 |
| O=C(C1CO1)[N+](=O)[O-] + 3 hydrogen ([H][H]) ⇌ carbamoyloxirane (NC(=O)C1CO1) + 2 water (O) | reduction of the nitro group with hydrogen | -553 | -537 |